Tautomers, computed (isolated molecules, 298.15 K, ±2 kJ/mol):

| tautomer A | tautomer B | ΔH (A to B) (kJ/mol) | ΔG (A to B) (kJ/mol) | B at equilibrium (%) |
| --- | --- | --- | --- | --- |
| CC(=O)C1CCCC(O[N+](=O)[O-])C1 | C=C(O)C1CCCC(O[N+](=O)[O-])C1 | 47 | 49 | <1 |
| CC(=O)C1CCCC(O[N+](=O)[O-])C1 | CC(O)=C1CCCC(O[N+](=O)[O-])C1 | 45 | 45 | <1 |